**Enthalpies of isomers, calculated (isolated molecules, 298.15 K)**

C9H10F2O (±0.9 kJ/mol)

isomer,ΔH relative to the lowest isomer listed (kJ/mol)
C#CC/C=C/[C@@H](OC=C)C(F)F,0
C#CC/C=C\[C@@H](OC=C)C(F)F,8

C13H19N3O2S (±1.2 kJ/mol)

isomer,ΔH relative to the lowest isomer listed (kJ/mol)
O=S(=O)(N[C@@H]1C[C@@H]2CCCCC[C@@H]21)c1cnccn1,3
O=S(=O)(N[C@@H]1C[C@H]2CCCCC[C@@H]21)c1cnccn1,16
O=S(=O)(N[C@@H]1C[C@H]2CCCCC[C@H]21)c1cnccn1,0
O=S(=O)(N[C@@H]1C[C@@H]2CCCCC[C@H]21)c1cnccn1,0

C11H16O (±0.9 kJ/mol)

isomer,ΔH relative to the lowest isomer listed (kJ/mol)
C#C[C@@H]1CCC(=O)[C@H](C(C)C)C1,2
C#C[C@@H]1CCC(=O)[C@@H](C(C)C)C1,0

C7H10O5 (±2 kJ/mol)

isomer,ΔH relative to the lowest isomer listed (kJ/mol)
COC(=O)CC(=O)OC[C@@H]1CO1,180
CC(=O)[C@@H](O)C(=O)CCC(=O)O,26
CC(=O)CCC(=O)OOC(C)=O,250
O=C(O)C/C=C(\O)CCC(=O)O,0

C13H13NOS (±3 kJ/mol)

isomer,ΔH relative to the lowest isomer listed (kJ/mol)
COc1ccc(C/N=C/c2cccs2)cc1,96
C=CCCC(=S)OCc1ccc(C#N)cc1,105
ONc1ccccc1CSc1ccccc1,132
C=C[C@@H](CC#N)S/C=C/Oc1ccccc1,170
CS[C@@H]1CC[C@H](c2ccc(C#N)cc2)C1=O,0

C11H18O2 (±1 kJ/mol)

isomer,ΔH relative to the lowest isomer listed (kJ/mol)
C1COCO[C@@H]2C[C@H]3CCC[C@@]32C1,152
C1COCO[C@@H]2C[C@@H]3CCC[C@@]32C1,13
C1COCO[C@@H]2C[C@@H]3CCC[C@]32C1,95
C1COCO[C@@H]2C[C@H]3CCC[C@]32C1,0

C12H19F2N3S (±1.2 kJ/mol)

isomer,ΔH relative to the lowest isomer listed (kJ/mol)
CC(C)(C)[C@@]1(F)CCC[C@H](Cc2nnsn2)[C@H]1F,8
CC(C)(C)[C@@]1(F)CCC[C@H](Cc2nnsn2)[C@@H]1F,11
CC(C)(C)[C@@]1(F)CCC[C@@H](Cc2nnsn2)[C@H]1F,0
CC(C)(C)[C@@]1(F)CCC[C@@H](Cc2nnsn2)[C@@H]1F,4

C5H8Br2O2 (±1.7 kJ/mol)

isomer,ΔH relative to the lowest isomer listed (kJ/mol)
COC(=O)[C@@H](Br)CCBr,40
O=C(O)CCCC(Br)Br,0